Calculated geometry (isolated molecules, Å, at the energy minimum)

50
C17H27N3O3
H -0.527 3.725 -2.729
H -2.046 3.939 -0.513
H -0.792 0.599 1.404
C -1.211 -1.816 0.412
H 1.598 1.184 -1.498
C 0.296 -1.849 0.668
H 0.452 -3.556 -0.671
H -1.870 2.603 -2.585
H 1.345 1.536 2.382
H -1.044 -1.521 -1.716
C 0.111 0.780 0.812
H -0.964 2.465 2.625
N 3.275 -5.638 2.128
C -0.812 3.957 1.100
C 1.379 -4.935 1.337
H 1.408 -0.503 1.910
H 0.357 3.601 2.831
H 1.563 2.419 0.898
H -2.133 0.683 -1.827
H 0.314 -4.936 1.209
H -1.536 4.576 1.631
C -0.171 2.996 2.091
C -1.657 -1.156 -0.888
C 0.608 0.811 -1.771
H 0.389 -2.430 1.589
H -2.412 0.705 -0.105
C -0.377 1.095 -0.628
C -1.708 0.371 -0.872
C 0.803 1.951 1.529
H 0.855 2.002 -3.591
O 3.527 -4.459 1.292
O 2.326 -3.044 0.050
H 0.720 -0.245 -2.006
O -1.607 -3.192 0.437
H -2.557 -3.232 0.312
H 1.204 -2.077 -1.298
H -0.552 0.964 -3.612
C 2.340 -4.095 0.849
C 0.051 1.608 -2.973
C -0.811 2.739 -2.363
N -1.502 3.269 0.013
N 2.044 -5.850 2.109
H -2.672 -1.510 -1.094
C -0.551 2.611 -0.866
C 0.981 -0.481 0.907
H -0.031 4.627 0.708
H 1.835 -0.383 0.233
H 0.442 3.052 -0.706
H -1.689 -1.299 1.250
C 1.011 -2.661 -0.403

Structure: O[C@@H]1CC[C@@]23CCC[C@H]2NCCC[C@@H]3C[C@@H]1COc1cnno1

32
C15H12N4O
C -1.049 3.253 -0.578
H -1.214 2.543 -3.719
C -0.477 -3.476 0.693
N 0.179 4.829 -1.696
H 1.457 -5.110 -0.592
H -2.598 3.085 0.873
H 0.939 2.419 0.931
H -2.607 -0.822 0.693
C -1.686 -2.755 0.661
C -0.386 0.726 0.846
H -0.501 -4.557 0.695
C 2.203 -4.724 0.089
C -0.139 4.191 -2.814
C 0.742 -2.833 0.756
C 1.967 -0.654 0.841
C 0.840 1.344 0.892
C 1.995 -3.606 0.790
H -2.622 -3.293 0.610
O -1.587 1.366 0.855
N -0.280 4.337 -0.545
N -1.429 2.576 -1.671
H -0.967 3.227 1.550
C -1.561 2.774 0.757
C 0.761 -1.407 0.804
H 2.786 -3.238 1.431
H 3.133 -5.266 0.172
N 2.013 0.654 0.885
C -0.949 3.055 -2.804
C -1.687 -1.384 0.711
C -0.457 -0.693 0.789
H 0.260 4.604 -3.729
H 2.921 -1.164 0.822

Structure: C=Cc1cccc2c(OCc3nccnn3)cncc12

8
C2H2O4
C -0.246 -0.258 -0.795
O -0.561 0.944 -1.042
H -0.425 -0.934 -1.619
O -0.387 1.904 -0.090
C 0.325 -0.783 0.486
H 0.214 0.985 1.072
O 0.566 -1.960 0.549
O 0.514 0.102 1.439

Structure: O=C(O)/C=[O+]\[O-]

22
C5H11NO4S
C -0.130 -1.704 0.078
H -4.281 -0.787 1.035
C 1.680 2.034 -0.086
H -3.144 -0.265 2.310
O -0.760 0.272 1.316
H 1.364 1.623 0.870
H -3.289 0.682 0.819
O -2.345 -1.157 0.613
H 1.462 1.587 -2.206
S 1.835 -0.459 -1.243
N 1.238 -1.249 0.061
H -0.198 -2.651 0.615
O 3.240 -0.357 -1.024
O 1.294 -1.123 -2.387
H 1.607 -0.901 0.934
H 2.765 2.097 -0.113
H 0.084 1.082 -1.225
C 1.168 1.186 -1.235
H -0.447 -1.898 -0.944
H 1.270 3.039 -0.166
C -3.326 -0.319 1.240
C -1.087 -0.733 0.737

Structure: CCS(=O)(=O)NCC(=O)OC